Calculated geometry (gas phase, Å, at the energy minimum):

C=C(C)CC(=O)C(=O)CCOC, C9H14O3:

Rotational constants (GHz): 1.263, 0.645, 0.511

26
C9H14O3
H -4.018 -0.083 0.143
C -1.890 -0.928 -2.097
C -2.180 -0.415 -0.900
H 1.997 -0.969 1.092
H -3.871 -1.694 -0.574
H -1.059 -0.556 -2.682
H 2.109 -1.314 -1.227
C 2.410 0.039 0.996
H 2.294 1.911 2.087
C -3.326 -0.901 -0.067
C -1.356 0.696 -0.321
H 2.383 0.105 -2.265
H -0.681 1.126 -1.065
C 0.357 1.374 1.475
O -0.455 -0.843 1.312
O -0.105 2.485 1.590
H -1.978 1.523 0.034
H -2.966 -1.280 0.889
C 1.733 0.988 1.966
O 2.154 0.538 -0.304
H 3.691 -0.500 -1.227
H 3.487 -0.007 1.182
H -2.479 -1.730 -2.519
C 2.611 -0.346 -1.304
H 1.634 0.510 2.942
C -0.495 0.272 0.842

C=C(C)CC(=O)C(=O)CN, C7H11NO2:

Rotational constants (GHz): 2.208, 0.807, 0.710

21
C7H11NO2
H 2.020 -2.273 0.873
H 0.303 3.288 -1.438
H 0.625 2.347 0.944
C 0.260 -1.093 0.960
H -0.564 -3.591 0.456
C 0.078 2.249 -1.682
H 1.036 1.741 -1.812
C -1.954 1.149 -0.742
H -0.466 2.222 -2.623
C -0.714 1.615 -0.579
N 0.391 -3.583 0.790
O 2.055 0.308 0.290
H 0.327 -3.688 1.794
O -0.773 -1.151 1.587
C 0.002 1.477 0.748
C 0.898 0.270 0.644
H -0.715 1.328 1.552
H -2.454 1.225 -1.698
C 1.008 -2.315 0.471
H -2.491 0.688 0.075
H 1.127 -2.215 -0.611

C=C(C)CC(=O)C(=O)CN(C)C, C9H15NO2:

Rotational constants (GHz): 1.677, 0.491, 0.448

27
C9H15NO2
C 1.709 -1.868 0.612
H -4.098 0.106 -1.135
C -3.659 1.036 -0.779
H 2.130 -2.811 0.266
C 0.476 -1.575 -0.202
H -3.317 1.616 -1.650
H 3.422 1.124 1.046
H 4.050 0.109 -1.048
O -0.571 -0.517 1.659
C 2.754 0.294 1.231
H -1.596 2.607 -0.132
C -1.575 -0.053 -0.489
O 0.296 -1.970 -1.332
C -2.027 1.988 0.671
C -0.579 -0.668 0.461
H 2.159 0.315 2.133
H 2.812 -0.945 -1.754
H -4.431 1.609 -0.270
H -1.256 1.772 1.405
H -2.042 -0.878 -1.032
N -2.584 0.748 0.154
H 4.149 -1.650 -0.868
H -0.995 0.504 -1.249
H 1.444 -1.928 1.664
C 2.675 -0.726 0.374
C 3.468 -0.797 -0.895
H -2.815 2.559 1.158

C=C(C)CC(=O)C(=O)C[S@@](C)=O, C8H12O3S:

Rotational constants (GHz): 1.077, 0.671, 0.615

24
C8H12O3S
H 2.588 -0.401 1.539
O -1.199 -1.713 0.306
H 1.054 -1.388 -1.329
C -0.598 0.697 -1.391
H -0.795 -0.283 2.255
H 0.444 -2.210 -2.804
H -1.432 -0.437 -3.010
C 0.135 1.929 0.757
H -2.584 -0.069 -1.675
H 0.732 -3.144 -1.310
C 0.863 0.802 1.455
O 0.435 0.990 -1.951
C 0.421 -2.184 -1.716
S -1.267 -1.947 -1.156
O -2.168 1.471 0.200
C -1.559 -0.321 -1.935
C -0.994 1.382 -0.075
H 2.560 0.884 0.204
C 0.137 0.164 2.599
H 0.741 -0.616 3.056
H 0.821 2.461 0.099
H -0.108 0.909 3.358
C 2.069 0.408 1.042
H -0.298 2.617 1.482

C=C(C)CC(=O)C(=O)C[Si](C)(C)C, C10H18O2Si:

Rotational constants (GHz): 1.014, 0.463, 0.445

31
C10H18O2Si
O 0.410 1.222 -2.194
C -0.070 -0.305 1.823
H -1.136 -0.245 2.045
H 2.791 2.126 0.413
H -1.442 2.192 0.250
H -0.525 2.688 3.053
H -0.731 -0.664 -3.201
H 0.015 3.021 -0.391
H 3.004 0.752 1.501
H 1.101 2.238 3.563
C 2.371 1.166 0.715
C -1.504 0.079 -1.357
C 0.859 -2.159 -1.754
C -1.246 -3.022 -0.734
H 1.389 -1.470 -2.398
H -2.247 -1.433 -2.639
H 0.873 3.553 2.413
C -0.424 2.062 -0.117
O -2.454 0.136 -0.607
H -1.934 -3.629 -1.324
H 0.445 -0.665 2.715
H 0.070 -1.050 1.037
H -0.586 -3.685 -0.178
Si 0.615 1.351 1.308
H -1.852 -2.453 -0.026
H 1.437 -2.901 -1.220
C 0.505 2.572 2.713
C -1.276 -1.041 -2.340
C -0.409 1.168 -1.298
H 2.420 0.498 -0.146
C -0.468 -2.103 -1.625

C=C(C)CC(=O)C(=O)Cc1ccc(Cl)cc1, C13H13ClO2:

Rotational constants (GHz): 0.734, 0.317, 0.270

29
C13H13ClO2
H -0.628 2.348 -1.280
C -2.061 -0.958 1.136
H -3.640 0.390 1.708
C -0.343 1.348 -1.601
H -0.818 0.632 -0.928
H 1.214 -0.538 1.879
C -1.719 1.054 2.387
C 1.967 2.157 -1.169
C -0.137 -2.424 0.438
C 0.151 -0.342 1.843
H 0.298 1.495 2.957
C -0.355 0.804 2.446
H 3.041 2.027 -1.175
H 2.773 -0.010 -2.327
C -2.581 0.179 1.740
O -0.411 -2.104 -1.933
C 0.255 -1.938 -0.938
H -2.725 -1.638 0.618
C 1.714 -0.116 -2.104
H -0.750 1.166 -2.597
O 2.470 -1.443 -0.254
H 1.576 3.095 -0.801
H 0.742 -2.815 0.946
C -0.694 -1.233 1.183
H -0.888 -3.202 0.325
C 1.584 -1.168 -1.031
Cl -2.356 2.481 3.131
C 1.149 1.197 -1.603
H 1.172 -0.446 -2.991